Reaction energies, computed (gas phase, 298.15 K, ±0.04 eV)

reaction: heat of reaction (eV), ΔG (eV)
- NS(=O)(=O)C1CCC(C=NO)C1 + ClCl = NS(=O)(=O)C1CCC(Cl)(C=NO)C1 + Cl: -1.337, -1.307
- NS(=O)(=O)C1CCC(CCC(F)(F)F)O1 + ClCl = NS(=O)(=O)C1CC(Cl)C(CCC(F)(F)F)O1 + Cl: -1.217, -1.159
- NS(=O)(=O)C1CCC(NCc2cocn2)NC1 + O[N+](=O)[O-] = NS(=O)(=O)C1CCC(NCc2coc([N+](=O)[O-])n2)NC1 + O: -0.750, -0.656